Vibrations, calculated (isolated molecules, harmonic)

C#CC(=O)c1ncnc2c(NC)ccnc12, C11H8N4O:

Harmonic vibrations (cm^-1): 27, 45, 73, 102, 120, 154, 181, 186, 204, 236, 264, 324, 357, 389, 461, 487, 496, 500, 568, 580, 626, 642, 657, 687, 695, 721, 766, 830, 843, 846, 859, 895, 972, 986, 1055, 1078, 1128, 1141, 1163, 1201, 1242, 1260, 1301, 1355, 1389, 1404, 1422, 1473, 1479, 1496, 1500, 1530, 1581, 1602, 1628, 1653, 1741, 2154, 3020, 3075, 3153, 3166, 3199, 3211, 3458, 3627
Zero-point energy: 458.6 kJ/mol
Entropy at 298.15 K (vibrations below 60 cm^-1 counted as 60): 492.2 J/(mol K)
Rotational constants (GHz): 1.094, 0.368, 0.305

OCC[C@H](O)[C@H](O)CF, C5H11FO3:

Harmonic vibrations (cm^-1): 85, 128, 138, 199, 239, 251, 267, 299, 367, 422, 445, 464, 515, 668, 743, 754, 823, 871, 904, 936, 1000, 1021, 1052, 1100, 1111, 1140, 1171, 1216, 1265, 1273, 1299, 1351, 1364, 1376, 1398, 1406, 1418, 1439, 1447, 1475, 1488, 1504, 1525, 3029, 3039, 3044, 3052, 3068, 3087, 3118, 3134, 3544, 3766, 3821
Zero-point energy: 448.9 kJ/mol
Entropy at 298.15 K (vibrations below 60 cm^-1 counted as 60): 395.0 J/(mol K)
Rotational constants (GHz): 1.788, 1.540, 1.175

OCC[C@H](O)[C@@H](O)CF, C5H11FO3:

Harmonic vibrations (cm^-1): 66, 90, 126, 196, 232, 238, 258, 288, 316, 417, 443, 479, 501, 586, 719, 763, 770, 882, 918, 981, 1035, 1047, 1062, 1092, 1106, 1122, 1139, 1194, 1245, 1261, 1289, 1303, 1358, 1380, 1395, 1402, 1406, 1430, 1437, 1469, 1482, 1519, 1520, 3022, 3029, 3054, 3065, 3078, 3081, 3123, 3141, 3657, 3752, 3845
Zero-point energy: 447.4 kJ/mol
Entropy at 298.15 K (vibrations below 60 cm^-1 counted as 60): 405.1 J/(mol K)
Rotational constants (GHz): 2.555, 1.000, 0.909

Cc1cscc1S(C)(=O)=O, C6H8O2S2:

Harmonic vibrations (cm^-1): 49, 117, 132, 166, 209, 229, 272, 284, 317, 351, 445, 468, 514, 551, 560, 653, 726, 740, 787, 836, 878, 888, 969, 974, 1023, 1058, 1064, 1180, 1189, 1202, 1351, 1375, 1401, 1425, 1457, 1460, 1462, 1489, 1499, 1576, 3047, 3061, 3116, 3145, 3166, 3178, 3243, 3258
Zero-point energy: 350.1 kJ/mol
Entropy at 298.15 K (vibrations below 60 cm^-1 counted as 60): 417.6 J/(mol K)
Rotational constants (GHz): 1.774, 0.786, 0.622

NC(=O)c1csc(C(=O)O)n1, C5H4N2O3S:

Harmonic vibrations (cm^-1): 60, 78, 119, 142, 215, 215, 244, 337, 370, 443, 488, 546, 574, 627, 631, 650, 692, 764, 775, 776, 840, 880, 955, 1096, 1103, 1121, 1269, 1326, 1376, 1398, 1496, 1548, 1619, 1767, 1837, 3267, 3610, 3712, 3753
Zero-point energy: 255.5 kJ/mol
Entropy at 298.15 K (vibrations below 60 cm^-1 counted as 60): 417.8 J/(mol K)
Rotational constants (GHz): 1.964, 0.635, 0.480